# Bond lengths and angles (computed, isolated molecules, atoms numbered as in the SMILES, hydrogens last)

## CC(=O)[C@H]1CCCC[C@H](S(=O)(=O)Nc2ccccc2)C1

bond,length (Å)
C1-C2,1.507
C2=O3,1.215
C2-C4,1.521
C4-C5,1.538
C5-C6,1.531
C6-C7,1.528
C7-C8,1.526
C8-C9,1.529
C9-S10,1.800
S10=O11,1.427
S10=O12,1.427
S10-N13,1.650
N13-C14,1.425
C14:C15,1.394
C15:C16,1.390
C16:C17,1.390
C17:C18,1.391
C18:C19,1.389
C9-C20,1.533
C20-C4,1.526
C19:C14,1.395

angle,value (degrees)
C1-C2-O3,120.8
C1-C2-C4,117.3
O3-C2-C4,121.9
C2-C4-C5,110.4
C2-C4-C20,111.3
C5-C4-C20,115.2
C4-C5-C6,114.3
C5-C6-C7,113.7
C6-C7-C8,116.7
C7-C8-C9,113.2
C8-C9-S10,110.1
C8-C9-C20,112.3
S10-C9-C20,109.6
C9-S10-O11,108.7

## COc1ccc(CSCS)cc1

bond,length (Å)
C1-O2,1.414
O2-C3,1.359
C3:C4,1.394
C4:C5,1.392
C5:C6,1.391
C6-C7,1.499
C7-S8,1.816
S8-C9,1.796
C9-S10,1.813
C6:C11,1.397
C11:C12,1.386
C12:C3,1.394

angle,value (degrees)
C1-O2-C3,116.9
O2-C3-C4,124.4
O2-C3-C12,115.9
C4-C3-C12,119.7
C3-C4-C5,119.5
C4-C5-C6,121.5
C5-C6-C7,121.2
C5-C6-C11,118.2
C7-C6-C11,120.6
C6-C7-S8,113.5
C7-S8-C9,99.8
S8-C9-S10,116.0
C6-C11-C12,121.1
C11-C12-C3,120.0

## C=C[C@H](COC)C[C@H](C=C)CC(C)=O

bond,length (Å)
C1=C2,1.332
C2-C3,1.500
C3-C4,1.521
C4-O5,1.411
O5-C6,1.407
C3-C7,1.531
C7-C8,1.528
C8-C9,1.500
C9=C10,1.332
C8-C11,1.536
C11-C12,1.517
C12-C13,1.504
C12=O14,1.212

angle,value (degrees)
C1-C2-C3,124.1
C2-C3-C4,110.8
C2-C3-C7,111.5
C4-C3-C7,110.6
C3-C4-O5,109.3
C4-O5-C6,111.5
C3-C7-C8,113.6
C7-C8-C9,111.4
C7-C8-C11,110.1
C9-C8-C11,110.1
C8-C9-C10,124.7
C8-C11-C12,110.7
C11-C12-C13,117.5
C11-C12-O14,120.4